# Binding of pairs of molecules, calculated (isolated molecules, best geometry found, against the relaxed molecules far apart, machine-learned potential, ±0.4 kJ/mol)

| pair | binding energy (kJ/mol) |
| --- | --- |
| bromide, [Br-] with ethane, CC | 14.2 |
| C=CCC=C with pyrrole, c1cc[nH]c1 | 18.9 |
| naphthalene, c1ccc2ccccc2c1 with hydrazine, NN | 20.6 |
| C=CC(=O)CF with hydrogen cyanide, C#N | 21.8 |